## Vibrations (calculated, isolated molecules, harmonic)

### C1C[C@H]2[C@H](C1)NCN[C@H]2C[C@@]12NCO[C@@H]1CCS2, C13H23N3OS

Frequencies (harmonic, cm-1): 29, 58, 71, 82, 92, 149, 154, 180, 206, 226, 258, 300, 314, 346, 374, 400, 409, 427, 451, 491, 522, 556, 596, 618, 657, 685, 707, 732, 750, 770, 802, 819, 836, 849, 860, 884, 914, 916, 924, 944, 956, 967, 980, 990, 1015, 1022, 1029, 1046, 1050, 1092, 1097, 1101, 1120, 1127, 1138, 1159, 1168, 1183, 1191, 1195, 1206, 1214, 1222, 1264, 1268, 1276, 1279, 1286, 1297, 1314, 1322, 1328, 1332, 1341, 1347, 1359, 1364, 1373, 1382, 1398, 1406, 1420, 1425, 1455, 1466, 1472, 1475, 1487, 1495, 1503, 1507, 1515, 1523, 1528, 2910, 2967, 2993, 3045, 3049, 3052, 3052, 3054, 3067, 3069, 3073, 3082, 3092, 3093, 3095, 3104, 3107, 3120, 3134, 3135, 3501, 3505, 3530
Zero-point energy: 229.7 kcal/mol
Entropy at 298.15 K (vibrations below 60 cm^-1 counted as 60): 529.7 J/(mol K)
Rotational constants (GHz): 0.751, 0.235, 0.216

### O=CCC(=O)[C@H](O)CO, C5H8O4

Frequencies (harmonic, cm-1): 56, 85, 118, 140, 191, 254, 268, 332, 456, 466, 496, 551, 640, 664, 695, 750, 874, 899, 950, 1016, 1022, 1094, 1145, 1178, 1229, 1246, 1262, 1339, 1359, 1386, 1417, 1423, 1439, 1449, 1513, 1762, 1782, 2974, 3045, 3057, 3066, 3113, 3130, 3720, 3751
Zero-point energy: 84.1 kcal/mol
Entropy at 298.15 K (vibrations below 60 cm^-1 counted as 60): 399.1 J/(mol K)
Rotational constants (GHz): 2.008, 1.505, 1.253

### C=C(C)[C@H](Cl)CCOC, C7H13ClO

Frequencies (harmonic, cm-1): 44, 60, 81, 108, 173, 186, 203, 241, 249, 316, 337, 436, 476, 515, 570, 665, 739, 844, 858, 927, 932, 1000, 1034, 1045, 1070, 1097, 1117, 1172, 1187, 1204, 1249, 1270, 1285, 1326, 1332, 1396, 1417, 1427, 1459, 1468, 1482, 1491, 1500, 1505, 1512, 1529, 1701, 2990, 2997, 3029, 3038, 3046, 3053, 3099, 3104, 3130, 3135, 3142, 3145, 3236
Zero-point energy: 119.2 kcal/mol
Entropy at 298.15 K (vibrations below 60 cm^-1 counted as 60): 438.3 J/(mol K)
Rotational constants (GHz): 2.082, 0.740, 0.664